Computed bond lengths and angles (gas phase, atoms numbered as in the SMILES, hydrogens last):

**O=[N+]([O-])[C@H]1CCCSCC1**

bond: length (Å)
- O1=N2: 1.222
- N2-O3: 1.221
- N2-C4: 1.504
- C4-C5: 1.530
- C5-C6: 1.527
- C6-C7: 1.527
- C7-S8: 1.808
- S8-C9: 1.808
- C9-C10: 1.522
- C10-C4: 1.527
- C4-H11: 1.089
- C5-H12: 1.088
- C5-H13: 1.090
- C6-H14: 1.093
- C6-H15: 1.090
- C7-H16: 1.091
- C7-H17: 1.089
- C9-H18: 1.092
- C9-H19: 1.089
- C10-H20: 1.090
- C10-H21: 1.093

angle: value (degrees)
- O1-N2-O3: 125.2
- O1-N2-C4: 117.8
- O3-N2-C4: 117.0
- N2-C4-C5: 108.3
- N2-C4-C10: 106.4
- C5-C4-C10: 114.4
- C4-C5-C6: 113.9
- C5-C6-C7: 115.7
- C6-C7-S8: 115.4
- C7-S8-C9: 98.7
- S8-C9-C10: 116.6
- C9-C10-C4: 114.4

**C=C(C)C/C(O)=C/Br**

bond: length (Å)
- C1=C2: 1.333
- C2-C3: 1.498
- C2-C4: 1.509
- C4-C5: 1.498
- C5-O6: 1.350
- C5=C7: 1.335
- C7-Br8: 1.886
- C1-H9: 1.081
- C1-H10: 1.081
- C3-H11: 1.091
- C3-H12: 1.092
- C3-H13: 1.087
- C4-H14: 1.092
- C4-H15: 1.091
- O6-H16: 0.966
- C7-H17: 1.075

angle: value (degrees)
- C1-C2-C3: 122.8
- C1-C2-C4: 121.1
- C3-C2-C4: 116.1
- C2-C4-C5: 112.4
- C4-C5-O6: 112.8
- C4-C5-C7: 122.8
- O6-C5-C7: 124.4
- C5-C7-Br8: 120.8

**N#CCOC(=O)[C@H](O)CO**

bond: length (Å)
- N1#C2: 1.155
- C2-C3: 1.467
- C3-O4: 1.427
- O4-C5: 1.344
- C5=O6: 1.202
- C5-C7: 1.513
- C7-O8: 1.406
- C7-C9: 1.519
- C9-O10: 1.410
- C3-H11: 1.087
- C3-H12: 1.085
- C7-H13: 1.095
- O8-H14: 0.965
- C9-H15: 1.092
- C9-H16: 1.087
- O10-H17: 0.961

angle: value (degrees)
- N1-C2-C3: 178.9
- C2-C3-O4: 111.2
- C3-O4-C5: 114.5
- O4-C5-O6: 124.1
- O4-C5-C7: 112.1
- O6-C5-C7: 123.7
- C5-C7-O8: 109.0
- C5-C7-C9: 111.0
- O8-C7-C9: 108.4
- C7-C9-O10: 110.5

**CC[C@H]1[C@@H]2SCC[C@H]2CC[C@H]1OC(F)(F)F**

bond: length (Å)
- C1-C2: 1.523
- C2-C3: 1.526
- C3-C4: 1.523
- C4-S5: 1.823
- S5-C6: 1.834
- C6-C7: 1.529
- C7-C8: 1.518
- C8-C9: 1.519
- C9-C10: 1.528
- C10-C11: 1.523
- C11-O12: 1.458
- O12-C13: 1.331
- C13-F14: 1.342
- C13-F15: 1.323
- C13-F16: 1.341
- C11-C3: 1.532
- C8-C4: 1.523
- C1-H17: 1.089
- C1-H18: 1.089
- C1-H19: 1.091
- C2-H20: 1.092
- C2-H21: 1.092
- C3-H22: 1.097
- C4-H23: 1.093
- C6-H24: 1.088
- C6-H25: 1.087
- C7-H26: 1.092
- C7-H27: 1.091
- C8-H28: 1.098
- C9-H29: 1.093
- C9-H30: 1.091
- C10-H31: 1.089
- C10-H32: 1.094
- C11-H33: 1.090

angle: value (degrees)
- C1-C2-C3: 113.6
- C2-C3-C4: 113.2
- C2-C3-C11: 113.0
- C4-C3-C11: 107.9
- C3-C4-S5: 114.6
- C3-C4-C8: 111.6
- S5-C4-C8: 104.8
- C4-S5-C6: 93.3
- S5-C6-C7: 106.8
- C6-C7-C8: 105.8
- C7-C8-C9: 117.6
- C7-C8-C4: 105.1
- C9-C8-C4: 109.8
- C8-C9-C10: 109.3

**CC[C@H]1[C@@H]2SCC[C@H]2CC[C@@H]1OC(F)(F)F**

bond: length (Å)
- C1-C2: 1.525
- C2-C3: 1.530
- C3-C4: 1.523
- C4-S5: 1.821
- S5-C6: 1.834
- C6-C7: 1.529
- C7-C8: 1.519
- C8-C9: 1.519
- C9-C10: 1.528
- C10-C11: 1.522
- C11-O12: 1.452
- O12-C13: 1.331
- C13-F14: 1.342
- C13-F15: 1.322
- C13-F16: 1.342
- C11-C3: 1.529
- C8-C4: 1.521
- C1-H17: 1.089
- C1-H18: 1.090
- C1-H19: 1.090
- C2-H20: 1.092
- C2-H21: 1.090
- C3-H22: 1.095
- C4-H23: 1.095
- C6-H24: 1.087
- C6-H25: 1.088
- C7-H26: 1.093
- C7-H27: 1.090
- C8-H28: 1.097
- C9-H29: 1.094
- C9-H30: 1.091
- C10-H31: 1.089
- C10-H32: 1.093
- C11-H33: 1.092

angle: value (degrees)
- C1-C2-C3: 115.1
- C2-C3-C4: 113.3
- C2-C3-C11: 113.1
- C4-C3-C11: 106.8
- C3-C4-S5: 114.5
- C3-C4-C8: 112.4
- S5-C4-C8: 105.1
- C4-S5-C6: 93.2
- S5-C6-C7: 106.7
- C6-C7-C8: 105.9
- C7-C8-C9: 117.6
- C7-C8-C4: 104.9
- C9-C8-C4: 109.3
- C8-C9-C10: 109.3

**Cc1c[nH]c2c(C#N)cnc(CC(=O)c3cc(C(F)F)no3)c12**

bond: length (Å)
- C1-C2: 1.494
- C2:C3: 1.365
- C3:N4: 1.384
- N4:C5: 1.353
- C5:C6: 1.398
- C6-C7: 1.427
- C7#N8: 1.159
- C6:C9: 1.388
- C9:N10: 1.341
- N10:C11: 1.334
- C11-C12: 1.509
- C12-C13: 1.521
- C13=O14: 1.210
- C13-C15: 1.480
- C15:C16: 1.359
- C16:C17: 1.416
- C17-C18: 1.489
- C18-F19: 1.356
- C18-F20: 1.356
- C17:N21: 1.309
- N21:O22: 1.374
- C11:C23: 1.404
- C23:C2: 1.445
- C23:C5: 1.412
- O22:C15: 1.349
- C1-H24: 1.088
- C1-H25: 1.088
- C1-H26: 1.091
- C3-H27: 1.076
- N4-H28: 1.004
- C9-H29: 1.081
- C12-H30: 1.087
- C12-H31: 1.089
- C16-H32: 1.074
- C18-H33: 1.087

angle: value (degrees)
- C1-C2-C3: 125.3
- C1-C2-C23: 129.0
- C3-C2-C23: 105.7
- C2-C3-N4: 110.6
- C3-N4-C5: 108.5
- N4-C5-C6: 130.5
- N4-C5-C23: 108.4
- C6-C5-C23: 121.1
- C5-C6-C7: 120.7
- C5-C6-C9: 116.4
- C7-C6-C9: 122.9
- C6-C7-N8: 176.6
- C6-C9-N10: 123.8
- C9-N10-C11: 119.6